## Computed conformers (gas phase, atoms numbered as in the SMILES, hydrogens last, from a machine-learned potential, ±0.004 eV)

### CN(CNO)[C@@H]1C[C@H](O)[C@@H](N)CO1

{"conformer": "1", "shape": "C1-N2-C3-N4 77°; N2-C3-N4-O5 80°; C3-N4-O5-H20 -105°; C1-N2-C6-C7 -165°; C7-C8-O9-H25 -164°; N2 on C6 equatorial; O9 on C8 equatorial; N11 on C10 equatorial", "delta_e_ev": 0.000}
{"conformer": "2", "shape": "C1-N2-C3-N4 -78°; N2-C3-N4-O5 -171°; C3-N4-O5-H20 -125°; C1-N2-C6-C7 57°; C7-C8-O9-H25 -164°; N2 on C6 equatorial; O9 on C8 equatorial; N11 on C10 equatorial", "delta_e_ev": 0.010}
{"conformer": "3", "shape": "C1-N2-C3-N4 128°; N2-C3-N4-O5 -50°; C3-N4-O5-H20 45°; C1-N2-C6-C7 -172°; C7-C8-O9-H25 -165°; N2 on C6 equatorial; O9 on C8 equatorial; N11 on C10 equatorial; hydrogen bond O5-H···N2 2.15 Å", "delta_e_ev": 0.017}
{"conformer": "4", "shape": "C1-N2-C3-N4 -60°; N2-C3-N4-O5 -172°; C3-N4-O5-H20 -125°; C1-N2-C6-C7 -168°; C7-C8-O9-H25 60°; N2 on C6 equatorial; O9 on C8 equatorial; N11 on C10 equatorial; hydrogen bond N4-H···O13 2.22 Å", "delta_e_ev": 0.078}
{"conformer": "5", "shape": "C1-N2-C3-N4 133°; N2-C3-N4-O5 -163°; C3-N4-O5-H20 -126°; C1-N2-C6-C7 -171°; C7-C8-O9-H25 -48°; N2 on C6 equatorial; O9 on C8 equatorial; N11 on C10 equatorial", "delta_e_ev": 0.116}

### CN(CNO)[C@@H]1C[C@@H]([Si](C)(C)C)CNc2ccccc21

{"conformer": "1", "shape": "C1-N2-C3-N4 -80°; N2-C3-N4-O5 -49°; C3-N4-O5-H27 39°; C1-N2-C6-C7 -176°; C7-C8-Si9-C10 175°; hydrogen bond O5-H···N2 2.07 Å", "delta_e_ev": 0.000}
{"conformer": "2", "shape": "C1-N2-C3-N4 -51°; N2-C3-N4-O5 -55°; C3-N4-O5-H27 -120°; C1-N2-C6-C7 -60°; C7-C8-Si9-C10 177°", "delta_e_ev": 0.054}
{"conformer": "3", "shape": "C1-N2-C3-N4 82°; N2-C3-N4-O5 171°; C3-N4-O5-H27 127°; C1-N2-C6-C7 -62°; C7-C8-Si9-C10 -63°", "delta_e_ev": 0.064}
{"conformer": "4", "shape": "C1-N2-C3-N4 -65°; N2-C3-N4-O5 177°; C3-N4-O5-H27 -124°; C1-N2-C6-C7 -64°; C7-C8-Si9-C10 177°", "delta_e_ev": 0.072}
{"conformer": "5", "shape": "C1-N2-C3-N4 144°; N2-C3-N4-O5 -55°; C3-N4-O5-H27 41°; C1-N2-C6-C7 -62°; C7-C8-Si9-C10 67°; hydrogen bond O5-H···N2 2.17 Å", "delta_e_ev": 0.083}

### CN(CNO)[C@@H]1C[C@H]([Si](C)(C)C)CNc2ccccc21

{"conformer": "1", "shape": "C1-N2-C3-N4 160°; N2-C3-N4-O5 -78°; C3-N4-O5-H27 102°; C1-N2-C6-C7 44°; C7-C8-Si9-C10 -175°", "delta_e_ev": 0.000}
{"conformer": "2", "shape": "C1-N2-C3-N4 70°; N2-C3-N4-O5 -178°; C3-N4-O5-H27 122°; C1-N2-C6-C7 -51°; C7-C8-Si9-C10 66°", "delta_e_ev": 0.053}
{"conformer": "3", "shape": "C1-N2-C3-N4 156°; N2-C3-N4-O5 -172°; C3-N4-O5-H27 -126°; C1-N2-C6-C7 52°; C7-C8-Si9-C10 54°", "delta_e_ev": 0.069}
{"conformer": "4", "shape": "C1-N2-C3-N4 76°; N2-C3-N4-O5 173°; C3-N4-O5-H27 124°; C1-N2-C6-C7 56°; C7-C8-Si9-C10 -70°", "delta_e_ev": 0.073}
{"conformer": "5", "shape": "C1-N2-C3-N4 -76°; N2-C3-N4-O5 79°; C3-N4-O5-H27 123°; C1-N2-C6-C7 80°; C7-C8-Si9-C10 66°", "delta_e_ev": 0.090}

### CN(CNO)[C@@H]1CCCN[C@@H](/C=N/O)N1

{"conformer": "1", "shape": "C1-N2-C3-N4 -173°; N2-C3-N4-O5 77°; C3-N4-O5-H22 -117°; C1-N2-C6-C7 -84°; N10-C11-C12-N13 161°; hydrogen bond O5-H···N13 2.00 Å", "delta_e_ev": 0.000}
{"conformer": "2", "shape": "C1-N2-C3-N4 143°; N2-C3-N4-O5 -51°; C3-N4-O5-H22 40°; C1-N2-C6-C7 53°; N10-C11-C12-N13 -12°; hydrogen bond O5-H···N2 2.10 Å; hydrogen bond N10-H···N13 2.18 Å", "delta_e_ev": 0.046}
{"conformer": "3", "shape": "C1-N2-C3-N4 -81°; N2-C3-N4-O5 -53°; C3-N4-O5-H22 41°; C1-N2-C6-C7 -173°; N10-C11-C12-N13 -16°; hydrogen bond O5-H···N2 2.12 Å", "delta_e_ev": 0.057}
{"conformer": "4", "shape": "C1-N2-C3-N4 -74°; N2-C3-N4-O5 -79°; C3-N4-O5-H22 97°; C1-N2-C6-C7 64°; N10-C11-C12-N13 114°", "delta_e_ev": 0.066}
{"conformer": "5", "shape": "C1-N2-C3-N4 -169°; N2-C3-N4-O5 163°; C3-N4-O5-H22 128°; C1-N2-C6-C7 -83°; N10-C11-C12-N13 143°; hydrogen bond N15-H···N13 2.17 Å", "delta_e_ev": 0.117}

### CN(CNO)[C@@H]1CCCN[C@@H](/C=N\O)N1

{"conformer": "1", "shape": "C1-N2-C3-N4 -59°; N2-C3-N4-O5 -85°; C3-N4-O5-H22 79°; C1-N2-C6-C7 -171°; N10-C11-C12-N13 64°; hydrogen bond O5-H···N15 1.86 Å; hydrogen bond N15-H···O14 2.24 Å", "delta_e_ev": 0.000}
{"conformer": "2", "shape": "C1-N2-C3-N4 158°; N2-C3-N4-O5 -77°; C3-N4-O5-H22 115°; C1-N2-C6-C7 -48°; N10-C11-C12-N13 -50°; hydrogen bond O14-H···N10 1.82 Å", "delta_e_ev": 0.100}
{"conformer": "3", "shape": "C1-N2-C3-N4 77°; N2-C3-N4-O5 171°; C3-N4-O5-H22 124°; C1-N2-C6-C7 -159°; N10-C11-C12-N13 65°; hydrogen bond N10-H···O14 2.29 Å; hydrogen bond N15-H···O14 2.24 Å", "delta_e_ev": 0.101}
{"conformer": "4", "shape": "C1-N2-C3-N4 93°; N2-C3-N4-O5 63°; C3-N4-O5-H22 126°; C1-N2-C6-C7 -165°; N10-C11-C12-N13 63°; hydrogen bond N15-H···O14 2.25 Å", "delta_e_ev": 0.183}
{"conformer": "5", "shape": "C1-N2-C3-N4 -83°; N2-C3-N4-O5 -51°; C3-N4-O5-H22 39°; C1-N2-C6-C7 64°; N10-C11-C12-N13 -138°; hydrogen bond O5-H···N2 2.10 Å", "delta_e_ev": 0.224}

### CN(CNO)[C@@H]1CCCN[C@H](/C=N/O)N1

{"conformer": "1", "shape": "C1-N2-C3-N4 -74°; N2-C3-N4-O5 -79°; C3-N4-O5-H22 101°; C1-N2-C6-C7 62°; N10-C11-C12-N13 11°; hydrogen bond N10-H···N13 2.16 Å", "delta_e_ev": 0.000}
{"conformer": "2", "shape": "C1-N2-C3-N4 82°; N2-C3-N4-O5 51°; C3-N4-O5-H22 -40°; C1-N2-C6-C7 -165°; N10-C11-C12-N13 18°; hydrogen bond O5-H···N2 2.11 Å", "delta_e_ev": 0.046}
{"conformer": "3", "shape": "C1-N2-C3-N4 -155°; N2-C3-N4-O5 172°; C3-N4-O5-H22 123°; C1-N2-C6-C7 71°; N10-C11-C12-N13 11°; hydrogen bond N10-H···N13 2.16 Å", "delta_e_ev": 0.051}
{"conformer": "4", "shape": "C1-N2-C3-N4 -158°; N2-C3-N4-O5 80°; C3-N4-O5-H22 -101°; C1-N2-C6-C7 72°; N10-C11-C12-N13 113°", "delta_e_ev": 0.084}
{"conformer": "5", "shape": "C1-N2-C3-N4 -135°; N2-C3-N4-O5 52°; C3-N4-O5-H22 -44°; C1-N2-C6-C7 -174°; N10-C11-C12-N13 12°; hydrogen bond O5-H···N2 2.15 Å; hydrogen bond N10-H···N13 2.16 Å", "delta_e_ev": 0.100}